# Calculated reaction enthalpies from bond strengths (isolated molecules, 298.15 K, bond dissociation enthalpies in kcal/mol, from a machine-learned potential, ±0.5 kcal/mol)

CC(C)(C)CSCc1ccccc1 + hydrogen bromide, Br → BrCSCc1ccccc1 + isobutane, CC(C)C
Broken: C-C in CC(C)(C)CSCc1ccccc1 80.1, Br-H in hydrogen bromide, Br 87.2
Formed: C-Br in BrCSCc1ccccc1 64.4, C-H in isobutane, CC(C)C 96.8
ΔH = 167.3 - 161.2 = 6.1 kcal/mol

CC(F)CCC(F)(F)F + hydrogen fluoride, F → FCC(F)CCC(F)(F)F + hydrogen, [H][H]
Broken: C-H in CC(F)CCC(F)(F)F 103.4, F-H in hydrogen fluoride, F 136.3
Formed: C-F in FCC(F)CCC(F)(F)F 111.7, H-H in hydrogen, [H][H] 104.1
ΔH = 239.7 - 215.8 = 23.9 kcal/mol